Computed tautomers (gas phase, 298.15 K, ±0.2 to 0.7 kcal/mol)

| tautomer A | tautomer B | ΔH (A to B) (kcal/mol) | ΔG (A to B) (kcal/mol) | B at equilibrium (%) |
| --- | --- | --- | --- | --- |
| CSC(NC(=O)c1ccccc1)C(C)(C)C | CSC(N=C(O)c1ccccc1)C(C)(C)C | 11.3 | 12.2 | <1 |
| O=C(O)CO | OC=C(O)O | 26.2 | 25.8 | <1 |
| O=C(O)CO | O=CC(O)O | 18.8 | 18.6 | <1 |
| O=[N+]([O-])CCc1cccc(Cl)c1 | [O-][N+](O)=CCc1cccc(Cl)c1 | 11.7 | 11.4 | <1 |
| O=[N+]([O-])c1cc(Br)c(O)o1 | O=C1OC([N+](=O)[O-])=CC1Br | -5.7 | -5.9 | >99 |
| O=[N+]([O-])c1cc(Br)c(O)o1 | O=C1OC(=[N+]([O-])O)C=C1Br | -4.8 | -5.0 | >99 |
| O=[N+]([O-])c1cc(Br)c(O)o1 | O=C1OC([N+](=O)[O-])C=C1Br | -13.6 | -13.7 | >99 |
| COC(=O)C1CCC(C(N)=O)C1 | COC(O)=C1CCC(=C(N)O)C1 | 52.6 | 50.9 | <1 |
| COC(=O)C1CCC(C(N)=O)C1 | COC(=O)C1CCC(=C(N)O)C1 | 24.3 | 23.2 | <1 |
| COC(=O)C1CCC(C(N)=O)C1 | COC(O)=C1CCC(C(=N)O)C1 | 40.5 | 39.4 | <1 |
| COC(=O)C1CCC(C(N)=O)C1 | COC(=O)C1CCC(C(=N)O)C1 | 13.5 | 13.1 | <1 |
| CC(=O)Oc1cccc(CCC(F)(F)F)c1 | C=C(O)Oc1cccc(CCC(F)(F)F)c1 | 25.6 | 26.5 | <1 |
| [N-]=[N+]=CCCC[N+](=O)[O-] | [N-]=[N+]=CCCC=[N+]([O-])O | 11.8 | 11.3 | <1 |
| C=Cc1cc(-c2ccc(N)cc2)on1 | C=Cc1cc(C2=CCC(=N)C=C2)on1 | 27.6 | 27.3 | <1 |
| C=Cc1cc(-c2ccc(N)cc2)on1 | C=CC1=CC(=C2C=CC(=N)C=C2)ON1 | 40.3 | 40.6 | <1 |
| CC(C)CC=Cc1cccc(C(N)=O)c1 | CC(C)CC=Cc1cccc(C(=N)O)c1 | 11.4 | 11.7 | <1 |
| C#Cc1ccc(NC(C)=O)cn1 | C#Cc1ccc(N=C(C)O)cn1 | 9.9 | 10.4 | <1 |
| C#Cc1ccc(NC(C)=O)cn1 | C#Cc1ccc(NC(=C)O)cn1 | 24.3 | 24.9 | <1 |
| NC(=O)c1cc2ccc(C(F)(F)F)cc2o1 | N=C(O)c1cc2ccc(C(F)(F)F)cc2o1 | 11.8 | 12.3 | <1 |
| NC(=O)CNC(=O)c1cccc(C=O)c1 | N=C(O)CNC(=O)c1cccc(C=O)c1 | 11.6 | 12.2 | <1 |
| NC(=O)CNC(=O)c1cccc(C=O)c1 | N=C(O)CN=C(O)c1cccc(C=O)c1 | 25.5 | 25.2 | <1 |
| NC(=O)CNC(=O)c1cccc(C=O)c1 | NC(O)=CNC(=O)c1cccc(C=O)c1 | 23.0 | 22.5 | <1 |
| NC(=O)CNC(=O)c1cccc(C=O)c1 | NC(O)=CN=C(O)c1cccc(C=O)c1 | 30.4 | 30.3 | <1 |